Acidities of CCc1ccc2ccc(OC(C)=O)nc2c1, calculated (isolated molecules, 298.15 K, ±3 kJ/mol):

| ion formed | atom | deprotonation enthalpy (kJ/mol) |
| --- | --- | --- |
| [CH2-]C(=O)Oc1ccc2ccc(CC)cc2n1 | C | 1495 |